**Bonds broken and formed, computed (isolated molecules, 298.15 K, bond dissociation enthalpies in kJ/mol, machine-learned potential, ±2 kJ/mol)**

O=CCOC(=O)CS + C (methane) → CC(=O)OCC=O + CS (methanethiol)
Broken: C-C in O=CCOC(=O)CS 365.1, C-H in C (methane) 438.0
Formed: C-C in CC(=O)OCC=O 403.0, C-H in CS (methanethiol) 396.7
ΔH = 803.1 - 799.7 = 3.4 kJ/mol

CC(=O)OCC(=O)OCC(F)(F)F + CCl (chloromethane) → COC(=O)COC(C)=O + FC(F)(F)CCl
Broken: O-C in CC(=O)OCC(=O)OCC(F)(F)F 374.3, C-Cl in CCl (chloromethane) 349.7
Formed: O-C in COC(=O)COC(C)=O 375.3, C-Cl in FC(F)(F)CCl 345.5
ΔH = 724.0 - 720.8 = 3.2 kJ/mol